## Tautomers, calculated (isolated molecules, 298.15 K, from a machine-learned potential, ±1.8 kJ/mol)

| tautomer A | tautomer B | ΔH (A to B) (kJ/mol) | ΔG (A to B) (kJ/mol) |
| --- | --- | --- | --- |
| C=C(O)OCCCCCCl | CC(=O)OCCCCCCl | -109 | -109 |
| N=C(O)c1ccc(Br)cc1C(=O)O | NC(=O)c1ccc(Br)cc1C(=O)O | -53 | -52 |
| CC(C)CCCC(=N)O | CC(C)CCCC(N)=O | -48 | -51 |
| CC(C)CCC=C(N)O | CC(C)CCCC(N)=O | -99 | -101 |